Electron affinities of radicals (calculated, isolated molecules, 298.15 K, machine-learned potential, ±2 kJ/mol):

radical,anion,electron affinity (kJ/mol)
CN(C[NH])C(=O)CCO,CN(C[NH-])C(=O)CCO,171.2
CN(CN)C(=O)[CH]CO,CN(CN)C(=O)[CH-]CO,190.8
C=CC(=O)[CH]C(C)(C)C,C=CC(=O)[CH-]C(C)(C)C,197.7
CC(Cl)CCC[O],CC(Cl)CCC[O-],202.1
CN(CN)C(=O)CC[O],CN(CN)C(=O)CC[O-],228.2
CSc1cncc([S])c1,CSc1cncc([S-])c1,262.6